Distorted molecules, calculated positions (Å) and forces (kcal/mol/Å, ±0.2). Atoms in the order of the SMILES, hydrogens last

C=CCN/C=C\OC(C)=O

Energy above the relaxed shape: 12.4 kcal/mol

21
positions, forces
C 0.316 -2.256 1.408 -23.6 36.1 -37.7
C 1.408 -1.757 1.906 56.3 -50.1 55.2
C 2.086 -0.498 1.608 9.9 34.6 -24.1
N 1.404 0.371 0.634 -12.3 16.7 44.5
C 0.206 0.988 1.088 23.0 -11.0 -22.2
C -0.813 1.314 0.288 20.6 -13.4 8.2
O -0.738 0.899 -1.032 -12.1 2.0 -11.7
C -1.787 1.228 -1.845 -42.0 53.4 60.8
C -1.592 0.742 -3.200 4.3 67.8 -53.9
O -2.752 1.892 -1.426 50.2 -38.8 -26.6
H -0.061 -3.186 1.637 -12.8 -41.2 14.7
H -0.241 -1.683 0.685 -5.7 2.3 -3.3
H 1.972 -2.451 2.630 -16.4 28.4 -21.3
H 3.109 -0.662 1.213 -11.5 -3.9 5.7
H 2.228 0.096 2.511 -0.7 -1.0 2.7
H 1.276 -0.056 -0.240 -2.5 -14.0 -28.8
H 0.202 1.256 2.122 -2.9 3.9 8.8
H -1.667 1.826 0.627 -18.4 10.0 -0.3
H -0.601 1.081 -3.624 -23.9 -6.2 13.7
H -2.415 1.138 -3.862 21.5 -13.0 18.5
H -1.577 -0.280 -3.196 -1.2 -62.5 -3.0

Bond to hydrogen, length, relaxed length, force on H away from its neighbour:
C1–H11 1.029 1.079 45.2
C1–H12 1.078 1.082 6.4
C2–H13 1.151 1.085 -38.6
C3–H14 1.109 1.092 -12.1
C3–H15 1.090 1.092 1.6
N4–H16 0.981 1.008 32.1
C5–H17 1.068 1.080 9.5
C6–H18 1.052 1.075 19.7
C9–H19 1.130 1.088 -28.0
C9–H20 1.128 1.084 -31.1
C9–H21 1.022 1.087 62.5

CCO[SiH2]CN

Energy above the relaxed shape: 14.6 kcal/mol

17
positions, forces
C -2.053 0.440 -1.828 34.7 6.8 -32.0
C -1.310 1.095 -0.693 -2.9 7.8 -31.3
O -0.259 0.216 -0.355 4.9 6.2 -4.1
Si 0.831 0.667 0.747 23.2 -6.8 58.7
C 1.932 -0.847 1.149 -81.8 2.1 -119.2
N 1.076 -1.990 1.377 -11.9 -43.2 0.4
H -2.384 -0.524 -1.532 -9.8 -19.1 3.8
H -2.867 1.059 -2.121 -20.4 8.6 -5.6
H -1.387 0.320 -2.757 -18.4 4.0 34.4
H -0.991 2.098 -1.056 9.0 -13.0 9.6
H -1.947 1.266 0.157 -8.1 -1.5 10.8
H 0.169 1.080 2.077 2.9 -3.8 -21.4
H 1.721 1.792 0.402 -3.1 2.4 -9.3
H 2.523 -1.007 0.239 12.2 5.0 4.6
H 2.495 -0.661 1.935 63.1 19.5 83.5
H 0.352 -2.158 0.639 28.6 8.9 20.0
H 1.680 -2.834 1.435 -22.1 16.2 -3.0

Bond to hydrogen, length, relaxed length, force on H away from its neighbour:
C1–H7 1.061 1.089 21.5
C1–H8 1.064 1.089 22.2
C1–H9 1.149 1.088 -38.9
C2–H10 1.113 1.094 -12.3
C2–H11 1.076 1.094 13.1
Si4–H12 1.542 1.478 -20.7
Si4–H13 1.475 1.482 2.1
C5–H14 1.097 1.097 2.0
C5–H15 0.985 1.093 106.4
N6–H16 1.047 1.010 -35.3
N6–H17 1.039 1.011 -26.2

COC/C=C\[C@H]1C[C@@H]1OC(F)(F)F

Energy above the relaxed shape: 8.7 kcal/mol

24
positions, forces
C 2.573 -0.294 -1.165 -10.4 -13.4 8.0
O 3.089 0.718 -0.343 -9.4 23.6 25.0
C 2.144 1.136 0.721 26.4 -38.4 -29.5
C 1.024 1.875 0.156 -16.9 37.3 -22.3
C -0.273 1.564 0.166 10.5 -40.9 19.2
C -0.866 0.328 0.768 32.6 15.3 -1.7
C -2.207 0.447 1.399 -8.7 -60.4 37.2
C -2.067 -0.272 0.097 5.8 2.5 21.2
O -2.237 -1.659 0.196 9.6 -27.5 -12.9
C -1.535 -2.370 -0.734 -13.0 41.1 -26.1
F -0.214 -2.230 -0.609 -5.0 -1.3 -0.4
F -1.842 -3.625 -0.676 -4.8 -15.1 8.7
F -1.860 -1.930 -2.009 11.2 -9.1 27.3
H 2.363 -1.190 -0.546 0.5 4.5 -8.1
H 3.348 -0.554 -1.897 -8.9 5.3 3.6
H 1.622 0.008 -1.645 11.2 -3.0 -0.6
H 1.821 0.223 1.217 -1.1 -1.0 5.1
H 2.718 1.726 1.408 8.7 6.9 4.7
H 1.261 2.810 -0.378 3.4 -11.2 9.3
H -0.973 2.212 -0.277 -16.3 19.3 -13.7
H -0.144 -0.350 1.257 -17.2 7.2 -10.4
H -2.737 1.348 1.430 -10.7 28.2 -1.2
H -2.385 -0.234 2.297 4.6 24.7 -32.8
H -2.461 0.154 -0.798 -2.1 5.4 -9.5

Bond to hydrogen, length, relaxed length, force on H away from its neighbour:
C1–H14 1.109 1.094 -8.3
C1–H15 1.097 1.085 -9.9
C1–H16 1.107 1.093 -10.2
C3–H17 1.088 1.094 3.5
C3–H18 1.072 1.089 11.5
C4–H19 1.103 1.083 -13.3
C5–H20 1.052 1.086 28.5
C6–H21 1.105 1.078 -20.3
C7–H22 1.046 1.078 29.7
C7–H23 1.141 1.080 -41.3
C8–H24 1.067 1.080 10.9

CC(=O)C[C@H]1C(=O)NC(=O)[C@H]1[C@@H]1CO1

Energy above the relaxed shape: 104.1 kcal/mol

25
positions, forces
C -1.930 -1.785 -1.948 51.8 -33.0 7.9
C -1.319 -0.931 -0.884 -19.5 83.6 53.2
O -1.476 -1.037 0.348 5.8 -21.7 -57.2
C -0.580 0.467 -1.324 7.1 -128.5 -50.6
C -0.212 1.316 -0.152 -11.3 -52.1 -21.9
C -1.382 1.573 0.754 -23.5 32.6 -111.0
O -2.473 1.936 0.370 -1.8 -3.2 18.8
N -0.891 1.408 1.934 -109.2 11.5 212.2
C 0.276 0.792 2.085 50.3 -23.3 131.0
O 0.761 0.400 3.204 -40.6 26.6 -91.8
C 0.844 0.853 0.796 84.8 -104.7 -63.1
C 1.564 -0.669 0.501 -179.6 75.3 52.1
C 2.889 -0.938 0.540 221.7 89.8 186.0
O 2.381 -0.716 -0.566 -62.9 -8.4 -238.2
H -1.102 -1.946 -2.690 -17.2 -9.7 13.8
H -2.682 -1.329 -2.515 -27.3 28.1 -10.7
H -2.342 -2.712 -1.526 10.3 5.0 -5.1
H -1.185 0.915 -2.126 0.9 6.0 15.0
H 0.304 -0.055 -1.950 -27.1 40.7 34.8
H 0.144 2.099 -0.710 13.5 67.7 -8.3
H -1.559 1.470 2.871 50.3 -3.3 -76.5
H 1.614 1.565 0.762 33.0 16.2 6.7
H 0.765 -1.456 0.625 29.0 16.4 -5.6
H 3.751 -0.028 0.773 -53.8 -48.6 6.3
H 3.316 -1.787 0.922 15.4 -63.1 2.2

Bond to hydrogen, length, relaxed length, force on H away from its neighbour:
C1–H15 1.123 1.089 -20.4
C1–H16 1.046 1.091 37.7
C1–H17 1.099 1.086 -10.0
C4–H18 1.100 1.091 -9.0
C4–H19 1.202 1.091 -55.7
C5–H20 1.025 1.090 60.9
N8–H21 1.152 1.008 -91.5
C11–H22 1.049 1.091 35.0
C12–H23 1.128 1.082 -32.6
C13–H24 1.275 1.082 -69.9
C13–H25 1.024 1.081 59.5